Deprotonation enthalpies, calculated (gas phase, 298.15 K, ±0.5 kcal/mol)

**CC(=O)ON=CC(F)F**

| ion formed | atom | deprotonation enthalpy (kcal/mol) |
| --- | --- | --- |
| [CH2-]C(=O)ON=CC(F)F | C | 358.2 |

**N#CCCCCCC#N**

| ion formed | atom | deprotonation enthalpy (kcal/mol) |
| --- | --- | --- |
| N#C[CH-]CCCCC#N | C | 364.9 |